Bonds broken and formed (calculated, gas phase, 298.15 K, bond dissociation enthalpies in kJ/mol, ±2 kJ/mol)

OCC(=CF)C1CC1 + N (ammonia) -> NCO + FC=CC1CC1; broken C-C in OCC(=CF)C1CC1 402, N-H in N (ammonia) 449; formed C-N in NCO 369, C-H in FC=CC1CC1 462; ΔH 851 - 831 = 20 kJ/mol

C=CCC(=O)C1CC1 + C (methane) -> CCC(=O)C1CC1 + C=C (ethylene); broken C-C in C=CCC(=O)C1CC1 395, C-H in C (methane) 438; formed C-C in CCC(=O)C1CC1 354, C-H in C=C (ethylene) 462; ΔH 833 - 816 = 17 kJ/mol